## Calculated conformers (gas phase, atoms numbered as in the SMILES, hydrogens last, from a machine-learned potential, ±0.1 kcal/mol)

### C=C(/C=C\CF)C(F)(F)F

conformer,shape,ΔE (kcal/mol)
1,C1-C2-C3-C4 39°; C3-C4-C5-F6 144°; C1-C2-C7-F8 121°,0.00
2,C1-C2-C3-C4 -179°; C3-C4-C5-F6 161°; C1-C2-C7-F8 -7°,1.51
3,C1-C2-C3-C4 47°; C3-C4-C5-F6 12°; C1-C2-C7-F8 119°,2.87

### O=[N+]([O-])c1ccc(Cc2ccccc2)[nH]1

conformer,shape,ΔE (kcal/mol)
1,O1-N2-C4-C5 179°; C6-C7-C8-C9 -146°; C7-C8-C9-C10 76°,0.00
2,O1-N2-C4-C5 1°; C6-C7-C8-C9 143°; C7-C8-C9-C10 107°,0.02
3,O1-N2-C4-C5 0°; C6-C7-C8-C9 -1°; C7-C8-C9-C10 89°,0.76
4,O1-N2-C4-C5 180°; C6-C7-C8-C9 -6°; C7-C8-C9-C10 101°,0.81
5,O1-N2-C4-C5 0°; C6-C7-C8-C9 -58°; C7-C8-C9-C10 114°,1.60